## Electron affinities of radicals, computed (gas phase, 298.15 K, from a machine-learned potential, ±0.5 kcal/mol)

radical: anion; electron affinity (kcal/mol)
C#CCOC(=O)C([NH])C(=O)OC: C#CCOC(=O)C([NH-])C(=O)OC; 37.5
C#CCOC(=O)[C](N)C(=O)OC: C#CCOC(=O)[C-](N)C(=O)OC; 43.8
[C]#CCOC(=O)C(N)C(=O)OC: [C-]#CCOC(=O)C(N)C(=O)OC; 81.9